Calculated conformers (isolated molecules, atoms numbered as in the SMILES, hydrogens last, machine-learned potential, ±0.1 kcal/mol)

**c1cn(CCC[C@H]2CC[C@H]3CCS[C@@H]23)cn1**

conformer	shape	energy above the lowest (kcal/mol)
1	C2-N3-C4-C5 -63°; N3-C4-C5-C6 -61°; C4-C5-C6-C7 80°; C5-C6-C7-C8 62°	0.00
2	C2-N3-C4-C5 76°; N3-C4-C5-C6 180°; C4-C5-C6-C7 -177°; C5-C6-C7-C8 -176°	0.18
3	C2-N3-C4-C5 -67°; N3-C4-C5-C6 -61°; C4-C5-C6-C7 177°; C5-C6-C7-C8 61°	0.25
4	C2-N3-C4-C5 -81°; N3-C4-C5-C6 178°; C4-C5-C6-C7 179°; C5-C6-C7-C8 -177°	0.34
5	C2-N3-C4-C5 103°; N3-C4-C5-C6 -59°; C4-C5-C6-C7 -61°; C5-C6-C7-C8 -173°	0.38

**c1cn(CCC[C@H]2CC[C@@H]3CCS[C@H]23)cn1**

conformer	shape	energy above the lowest (kcal/mol)
1	C2-N3-C4-C5 -64°; N3-C4-C5-C6 -64°; C4-C5-C6-C7 79°; C5-C6-C7-C8 68°	0.00
2	C2-N3-C4-C5 -64°; N3-C4-C5-C6 -55°; C4-C5-C6-C7 -62°; C5-C6-C7-C8 179°	1.28
3	C2-N3-C4-C5 -82°; N3-C4-C5-C6 180°; C4-C5-C6-C7 -66°; C5-C6-C7-C8 -179°	1.29
4	C2-N3-C4-C5 65°; N3-C4-C5-C6 61°; C4-C5-C6-C7 -178°; C5-C6-C7-C8 65°	1.35
5	C2-N3-C4-C5 68°; N3-C4-C5-C6 61°; C4-C5-C6-C7 179°; C5-C6-C7-C8 67°	2.04

**c1cn(CCC[C@H]2CC[C@@H]3CCS[C@@H]23)cn1**

conformer	shape	energy above the lowest (kcal/mol)
1	C2-N3-C4-C5 -60°; N3-C4-C5-C6 -56°; C4-C5-C6-C7 179°; C5-C6-C7-C8 163°	0.00
2	C2-N3-C4-C5 69°; N3-C4-C5-C6 62°; C4-C5-C6-C7 -175°; C5-C6-C7-C8 69°	0.13
3	C2-N3-C4-C5 57°; N3-C4-C5-C6 65°; C4-C5-C6-C7 -75°; C5-C6-C7-C8 170°	0.83
4	C2-N3-C4-C5 -80°; N3-C4-C5-C6 177°; C4-C5-C6-C7 167°; C5-C6-C7-C8 162°	1.11
5	C2-N3-C4-C5 -64°; N3-C4-C5-C6 -60°; C4-C5-C6-C7 180°; C5-C6-C7-C8 67°	1.17